Enthalpies of isomers, computed (gas phase, 298.15 K):

C8H11BrO (±0.8 kJ/mol):

| isomer | relative enthalpy (kJ/mol) |
| --- | --- |
| OCC/C=C/C=C/C=C\Br | 0.0 |
| OCC/C=C/C=C\C=C\Br | 4.1 |
| OCC/C=C/C=C/C=C/Br | 3.3 |
| OCC/C=C/C=C\C=C/Br | 2.5 |

C9H14N2O3S (±3 kJ/mol):

| isomer | relative enthalpy (kJ/mol) |
| --- | --- |
| NCCNS(=O)(=O)c1cccc(CO)c1 | 0.0 |
| O=S(=O)(NC1CCCCC1)c1cnoc1 | 111.2 |
| CN(C)c1cc(NO)ccc1S(C)(=O)=O | 174.5 |
| O=S(=O)(Nc1cc[nH]c1)[C@@H]1CCCCO1 | 23.1 |

C16H17F3N2O3 (±1.4 kJ/mol):

| isomer | relative enthalpy (kJ/mol) |
| --- | --- |
| FC(F)(F)O[C@@H]1CC[C@@H]2CC[C@@H](Oc3ccc4nnoc4c3)[C@@H]2C1 | 18.8 |
| FC(F)(F)O[C@@H]1CC[C@@H]2CC[C@@H](Oc3ccc4nnoc4c3)[C@H]2C1 | 0.0 |
| FC(F)(F)O[C@@H]1CC[C@@H]2CC[C@H](Oc3ccc4nnoc4c3)[C@H]2C1 | 2.1 |
| FC(F)(F)O[C@@H]1CC[C@@H]2CC[C@H](Oc3ccc4nnoc4c3)[C@@H]2C1 | 6.3 |

C9H15F2NO4S (±1.1 kJ/mol):

| isomer | relative enthalpy (kJ/mol) |
| --- | --- |
| NS(=O)(=O)[C@@]1(C(F)F)CCCCC[C@@H]1C(=O)O | 0.0 |
| NS(=O)(=O)[C@@]1(C(F)F)CCCCC[C@H]1C(=O)O | 5.8 |

C5H5F5O (±0.9 kJ/mol):

| isomer | relative enthalpy (kJ/mol) |
| --- | --- |
| FC(F)CO/C=C/C(F)(F)F | 0.0 |
| FC(F)CO/C=C\C(F)(F)F | 14.8 |

C16H21N3O3S2 (±4 kJ/mol):

| isomer | relative enthalpy (kJ/mol) |
| --- | --- |
| C#CN1CC[C@@](S)(S(=O)(=O)c2cccc(N(N)C=O)c2)C[C@H]1CC | 0.0 |
| COCCO[C@@]1(C(C)=O)CC[C@@H](SC)S[C@@H]1C#Cc1cncnn1 | 109.0 |